Proton affinities, calculated (gas phase, 298.15 K, ±0.02 eV):

**O=C(OCc1ccccc1)C(O)F**

{"ion_formed": "OC(F)C(=[OH+])OCc1ccccc1", "atom": "O", "proton_affinity_ev": 8.480}
{"ion_formed": "O=C([OH+]Cc1ccccc1)C(O)F", "atom": "O", "proton_affinity_ev": 7.784}

**CN(C)CNS(=O)(=O)CN(C)C**

{"ion_formed": "CN(C)CNS(=O)(=O)C[NH+](C)C", "atom": "N", "proton_affinity_ev": 10.113}
{"ion_formed": "CN(C)CS(=O)(=O)NC[NH+](C)C", "atom": "N", "proton_affinity_ev": 9.986}

**CS(=O)CC(N)N=O**

{"ion_formed": "CS(=O)CC([NH3+])N=O", "atom": "N", "proton_affinity_ev": 9.478}
{"ion_formed": "CS(=[OH+])CC(N)N=O", "atom": "O", "proton_affinity_ev": 9.419}